# Enthalpies of isomers of C11H16N2, calculated (gas phase, 298.15 K, machine-learned potential, ±2 kJ/mol)

isomer                   ΔH relative to the lowest isomer listed (kJ/mol)
CN(C)c1nccc2c1CCCC2      0.0
c1ccc(CN2CCCNC2)cc1      38.8
CC(C)(C)c1nccc(C2CC2)n1  38.8
CC(C)(C)c1cnc(C2CC2)nc1  55.8
CC(C)(C)c1ncc(C2CC2)cn1  61.2
CC(C)(C)c1ccc(C2CC2)nn1  142.5